**Heats of reaction, calculated (gas phase, 298.15 K, from a machine-learned potential, ±3 kJ/mol)**

reaction	type	heat of reaction (kJ/mol)
CC(C)(C)C1COC(C#N)C1 + water, O -> CC(C)(C)C1COC(C(N)=O)C1	addition of water to the C≡N bond	-93.3
CC(C)(C)C1COC(C#N)C1 + methane, C -> ethane, CC + CC(C)C1COC(C#N)C1	exchange of groups with methane	15.8
CC(C)(C)C1COC(C#N)C1 + methane, C -> hydrogen cyanide, C#N + CC1CC(C(C)(C)C)CO1	exchange of groups with methane	21.0
CC(C)(C)C1COC(C#N)C1 + chlorine, ClCl -> CC(C)(C)C1COC(C#N)C1Cl + hydrogen chloride, Cl	chlorination of a saturated carbon	-118.0
CC(C)(C)C1COC(C(N)=O)C1 + methane, C -> ethane, CC + CC(C)C1COC(C(N)=O)C1	exchange of groups with methane	14.6
CC(C)(C)C1COC(C(N)=O)C1 + methane, C -> CC1CC(C(C)(C)C)CO1 + formamide, NC=O	exchange of groups with methane	38.1
CC(C)(C)C1COC(C(N)=O)C1 + chlorine, ClCl -> CC(C)(C)C1COC(Cl)(C(N)=O)C1 + hydrogen chloride, Cl	chlorination of a saturated carbon	-134.1
CC(C)(C)C1COC(C(N)=O)C1 + water, O -> CC(C)(C)C1COC(C(=O)O)C1 + ammonia, N	hydrolysis of the C(=O)-N bond	15.2
CC(C)(C)C1COC(Cc2ccccc2)C1 + chlorine, ClCl -> CC(C)(C)C1CC(Cc2ccccc2)OC1Cl + hydrogen chloride, Cl	chlorination of a saturated carbon	-143.7
CC(C)(C)C1COC(Cc2ccccc2)C1 + nitric acid, O[N+](=O)[O-] -> CC(C)(C)C1COC(Cc2ccccc2[N+](=O)[O-])C1 + water, O	nitration of the aromatic ring with nitric acid	-117.9
CC(C)(C)C1COC(Cc2ccccc2)C1 + chlorine, ClCl -> CC(C)(C)C1COC(Cc2cccc(Cl)c2)C1 + hydrogen chloride, Cl	chlorination of the aromatic ring	-125.3
CC(C)(C)C1COC(Cc2ccccc2)C1 + chlorine, ClCl -> CC(C)(C)C1COC(Cc2ccccc2Cl)C1 + hydrogen chloride, Cl	chlorination of the aromatic ring	-124.8
CC(C)(C)C1COC(Cl)C1 -> CC(C)(C)C1C=COC1 + hydrogen chloride, Cl	loss of hydrogen chloride	65.0
CC(C)(C)C1COC(Cl)C1 + chlorine, ClCl -> CC(C)(C)C1(Cl)COC(Cl)C1 + hydrogen chloride, Cl	chlorination of a saturated carbon	-121.6
CC(C)(C)C1COC(Cl)C1 + chlorine, ClCl -> CC(C)(C)C1COC(Cl)C1Cl + hydrogen chloride, Cl	chlorination of a saturated carbon	-119.2
CC(C)(C)C1COC(Cl)C1 + water, O -> CC(C)(C)C1COC(O)C1 + hydrogen chloride, Cl	exchange of chlorine for hydroxyl	3.9
CC(C)(C)C1COC(F)C1 + chlorine, ClCl -> CC(C)(C)C1COC(F)(Cl)C1 + hydrogen chloride, Cl	chlorination of a saturated carbon	-127.5
CC(C)(C)C1COC(F)C1 + methane, C -> isobutane, CC(C)C + CC1COC(F)C1	exchange of groups with methane	15.1
CC(C)(C)C1COC(F)C1 + chlorine, ClCl -> CC(C)(C)C1(Cl)COC(F)C1 + hydrogen chloride, Cl	chlorination of a saturated carbon	-121.9
CC(C)(C)C1COC(P(=O)(O)O)C1 + methane, C -> isobutane, CC(C)C + CC1COC(P(=O)(O)O)C1	exchange of groups with methane	14.1
CC(C)(C)C1COC(P(=O)(O)O)C1 + chlorine, ClCl -> CC(C)(C)C1(Cl)COC(P(=O)(O)O)C1 + hydrogen chloride, Cl	chlorination of a saturated carbon	-127.8
CC(C)(C)C1COC(P(=O)(O)O)C1 + chlorine, ClCl -> CC(C)(C)C1COC(P(=O)(O)O)C1Cl + hydrogen chloride, Cl	chlorination of a saturated carbon	-119.4
CC(C)(C)C1COC([N+](=O)[O-])C1 + chlorine, ClCl -> CC(C)(C)C1CC([N+](=O)[O-])OC1Cl + hydrogen chloride, Cl	chlorination of a saturated carbon	-124.0
CC(C)(C)C1COC([N+](=O)[O-])C1 + 3 hydrogen, [H][H] -> CC(C)(C)C1COC(N)C1 + 2 water, O	reduction of the nitro group with hydrogen	-442.8
CC(C)(C)C1COC([N+](=O)[O-])C1 + chlorine, ClCl -> CC(C)(CCl)C1COC([N+](=O)[O-])C1 + hydrogen chloride, Cl	chlorination of a saturated carbon	-116.9
CC(C)(C)C1COC([N+](=O)[O-])C1 + methane, C -> isobutane, CC(C)C + CC1COC([N+](=O)[O-])C1	exchange of groups with methane	15.9
CC(C)C1CC(Br)CO1 -> CC(C)C1CC=CO1 + hydrogen bromide, Br	loss of hydrogen bromide	53.9
CC(C)C1CC(Br)CO1 + methane, C -> CC1CC(Br)CO1 + propane, CCC	exchange of groups with methane	18.7
CC(C)C1CC(Br)CO1 + chlorine, ClCl -> CC(CCl)C1CC(Br)CO1 + hydrogen chloride, Cl	chlorination of a saturated carbon	-121.1
CC(C)C1CC(Br)CO1 + ammonia, N -> CC(C)C1CC(N)CO1 + hydrogen bromide, Br	exchange of bromine for amino	18.1
CC(C)C1CC(C#N)CO1 + chlorine, ClCl -> CC(C)C1(Cl)CC(C#N)CO1 + hydrogen chloride, Cl	chlorination of a saturated carbon	-147.7
CC(C)C1CC(C#N)CO1 + chlorine, ClCl -> CC(C)C1CC(C#N)C(Cl)O1 + hydrogen chloride, Cl	chlorination of a saturated carbon	-140.1
CC(C)C1CC(C#N)CO1 + methane, C -> CC1CC(C#N)CO1 + propane, CCC	exchange of groups with methane	18.7
CC(C)C1CC(C#N)CO1 + methane, C -> ethane, CC + CCC1CC(C#N)CO1	exchange of groups with methane	18.2
CC(C)C1CC(C(N)=O)CO1 + water, O -> CC(C)C1CC(C(=O)O)CO1 + ammonia, N	hydrolysis of the C(=O)-N bond	11.0
CC(C)C1CC(C(N)=O)CO1 + chlorine, ClCl -> CC(C)C1CC(C(N)=O)C(Cl)O1 + hydrogen chloride, Cl	chlorination of a saturated carbon	-139.9
CC(C)C1CC(C(N)=O)CO1 + methane, C -> ethane, CC + CCC1CC(C(N)=O)CO1	exchange of groups with methane	18.3
CC(C)C1CC(C(N)=O)CO1 + chlorine, ClCl -> CC(C)C1OCC(C(N)=O)C1Cl + hydrogen chloride, Cl	chlorination of a saturated carbon	-119.7
CC(C)C1CC(C2CC2)CO1 + methane, C -> CC1CC(C2CC2)CO1 + propane, CCC	exchange of groups with methane	19.2
CC(C)C1CC(C2CC2)CO1 + hydrogen, [H][H] -> CCCC1COC(C(C)C)C1	opening of the three-membered ring with hydrogen	-150.6
CC(C)C1CC(C2CC2)CO1 + hydrogen, [H][H] -> CC(C)C1COC(C(C)C)C1	opening of the three-membered ring with hydrogen	-157.6
CC(C)C1CC(C2CC2)CO1 + chlorine, ClCl -> CC(C)C1(Cl)CC(C2CC2)CO1 + hydrogen chloride, Cl	chlorination of a saturated carbon	-153.8
CC(C)C1CC(CN)CO1 + methane, C -> CC1COC(C(C)C)C1 + methylamine, CN	exchange of groups with methane	18.3
CC(C)C1CC(CN)CO1 + chlorine, ClCl -> CC(C)C1CC(CN)C(Cl)O1 + hydrogen chloride, Cl	chlorination of a saturated carbon	-154.3
CC(C)C1CC(CN)CO1 + chlorine, ClCl -> CC(C)(Cl)C1CC(CN)CO1 + hydrogen chloride, Cl	chlorination of a saturated carbon	-142.3
CC(C)C1CC(CN)CO1 + methane, C -> CC1CC(CN)CO1 + propane, CCC	exchange of groups with methane	15.9